Calculated geometry (gas phase, Å, at the energy minimum):

**CS(=O)(=O)[C@@H]1CC[C@@H]2CCC[C@H]2O1, C9H16O3S**

Rotational constants (GHz): 1.451, 0.498, 0.445

29
CS(=O)(=O)[C@@H]1CC[C@@H]2CCC[C@H]2O1 C9H16O3S
O 0.2431 -0.4736 1.1744
H -0.0318 1.2008 0.0015
C -0.6205 0.3770 0.4171
C -2.8029 1.3297 0.1556
H 0.2866 -0.0298 -2.1292
C 0.6943 -1.7714 -0.9038
H -1.7985 1.4499 -1.7839
H 3.3519 -0.3388 2.2817
H -2.1603 0.1102 1.8625
H 2.2298 1.0480 2.0877
H 1.6298 -1.9148 1.0360
C 3.0700 0.5083 1.6629
C 1.2030 -1.1419 0.3954
C -0.2581 -0.8686 -1.6925
H 1.5571 -2.0713 -1.4989
H -2.8772 2.4117 0.0714
H -3.1178 0.2874 -1.7714
H 3.9206 1.1683 1.5100
O 3.6795 -0.9200 -0.4333
O 2.2147 1.0647 -0.7253
S 2.6288 -0.0707 0.0539
H 0.1641 -2.6821 -0.6187
H -1.8416 -1.1997 -0.2878
C -1.7727 0.9160 1.2382
C -2.3070 0.7004 -1.1744
C -1.3010 -0.3504 -0.7249
H -1.4855 1.7386 1.8896
H -0.7042 -1.4396 -2.5075
H -3.7941 0.9616 0.4136

**N#CN1C[C@@H]1C(F)(F)F, C4H3F3N2**

Rotational constants (GHz): 2.772, 1.430, 1.189

12
N#CN1C[C@@H]1C(F)(F)F C4H3F3N2
C -1.2328 -0.5963 0.0392
F -1.3032 -1.6140 0.8947
H 1.3656 0.9310 -1.7293
C 0.7231 0.8148 -0.8714
C 0.1314 -0.5090 -0.5864
F -2.1406 -0.8047 -0.9187
C 1.1302 0.3379 1.4746
N 1.0921 0.6404 2.5930
H 0.3493 -1.3518 -1.2260
F -1.5706 0.5133 0.6908
N 1.2858 -0.0448 0.1862
H 0.1696 1.6832 -0.5467

**C=CC/C=N/OC(=O)COC, C7H11NO3**

Rotational constants (GHz): 2.969, 0.376, 0.355

22
C=CC/C=N/OC(=O)COC C7H11NO3
H 2.5560 -3.3824 0.0244
C -1.5357 1.8886 1.0405
O 1.7132 -1.0254 -2.7338
N 0.0195 0.6122 -0.2489
H 4.0727 -3.4372 -0.8987
H -0.7783 1.7111 1.8041
H -2.8546 0.2313 1.6610
C -1.0544 1.2947 -0.2437
C 3.1044 -2.9532 -0.8199
H -4.9084 1.5200 1.8500
H -1.6486 2.9666 0.9132
H 1.5359 -1.3211 0.3574
C -2.8537 1.2945 1.4497
C -3.9835 1.9907 1.5516
H -1.6297 1.4304 -1.1559
O 3.3542 -1.5773 -0.6001
O 0.2676 0.1416 -1.5626
C 2.1944 -0.8412 -0.3739
H 2.5434 -3.1129 -1.7403
H -4.0084 3.0526 1.3446
H 2.4827 0.1228 0.0390
C 1.4114 -0.6062 -1.6577

**C=CC/C=N\OC(=O)COC, C7H11NO3**

Rotational constants (GHz): 2.883, 0.437, 0.416

22
C=CC/C=N\OC(=O)COC C7H11NO3
C -2.2329 -3.2924 -1.6210
C -2.2444 -1.4758 0.0971
H -1.0367 -1.5729 -1.7449
C 1.4387 1.6255 1.1105
H -2.6564 -0.4896 -0.1144
N -0.2279 -0.3946 1.0708
H 2.6520 2.7632 -0.9804
O 2.2068 2.7850 1.0490
O 0.2223 2.4257 -0.8178
C -1.1008 -1.3245 1.0548
C 0.3699 1.5969 0.0282
H 0.9505 1.5959 2.0818
O -0.4926 0.5306 0.0285
C 3.1467 2.7738 -0.0095
H -2.9790 -3.8510 -1.0710
H -0.9328 -2.0754 1.8171
C -1.7824 -2.1198 -1.1810
H 2.0473 0.7194 1.0282
H -3.0154 -2.0897 0.5596
H -1.8749 -3.7185 -2.5466
H 3.7337 3.6817 0.0854
H 3.8084 1.9064 0.0758

**C=C[C@@H](S/C=C\S(C)(=O)=O)C(C)(C)C, C10H18O2S2**

Rotational constants (GHz): 1.114, 0.271, 0.244

32
C=C[C@@H](S/C=C\S(C)(=O)=O)C(C)(C)C C10H18O2S2
H -4.4188 0.8502 2.4474
H 2.7875 2.1854 -2.1781
H -0.3840 -2.2097 1.0120
C 0.6447 -2.3195 -1.5278
H 0.0688 2.3613 -0.1540
O -4.4603 3.0599 0.6288
H 0.8790 -3.3837 -1.4894
C 1.5414 0.6438 -1.4584
H 1.3521 0.3061 0.6277
H 1.1027 -1.7583 1.8513
H -1.8618 3.6853 0.4749
H 2.7295 1.9804 -0.3419
S -3.5415 1.9608 0.6114
H 3.0148 -2.8645 -0.2757
H 0.9966 -3.3070 1.0111
H -2.6673 0.5393 2.2668
H 1.2138 0.3446 -2.4472
C 2.7699 -1.8035 -0.3294
S -0.8661 0.1577 -0.2809
H -0.4401 -2.2173 -1.5553
C -0.8851 1.8679 -0.0032
H 3.2099 -1.3958 -1.2382
H -3.2437 2.1023 2.9456
C 0.7030 -2.2580 0.9674
H 3.2334 -1.3050 0.5238
C 2.3947 1.6591 -1.3204
O -3.7403 0.8561 -0.2832
C -1.9419 2.6162 0.3446
C 1.2516 -1.6232 -0.3105
C 0.9566 -0.1024 -0.3055
H 1.0483 -1.9255 -2.4602
C -3.4473 1.2967 2.2463